Geometry (computed, gas phase, Å, at the energy minimum)

CN([C@@H]1CCSC1)[C@H]1Cc2nnc3ccncc3c2C1, C15H18N4S

Rotational constants (GHz): 0.967, 0.130, 0.120

38
CN([C@@H]1CCSC1)[C@H]1Cc2nnc3ccncc3c2C1
H 1.77 -0.32 0.76
C -0.28 -3.62 1.90
C 0.10 2.69 -3.38
C -0.34 -2.11 1.71
C -0.17 -3.82 3.41
H -0.52 1.89 -3.76
C 1.05 4.75 -3.69
H 2.27 5.58 -2.14
C 1.66 4.75 -2.47
C 0.52 1.50 -1.20
C -1.59 -2.19 -0.39
C 1.17 1.59 0.01
H -2.44 -1.77 2.20
H -1.21 0.32 -1.78
N -0.42 -1.69 0.31
C 0.92 0.37 0.85
H 0.34 -0.52 -1.87
C 0.67 2.57 -2.09
N 2.10 3.64 -0.40
H 0.84 -3.64 3.76
H -1.20 -4.09 1.55
H -1.21 0.25 0.61
H -1.67 -3.26 -0.28
C -0.24 0.21 -1.30
C -0.32 -0.24 0.17
H -2.53 -1.73 -0.04
H 0.61 -1.71 2.10
H -0.48 -4.82 3.72
H 0.78 0.61 1.90
N 0.27 3.73 -4.16
N 1.94 2.63 0.40
C 1.48 3.63 -1.62
H 1.16 5.59 -4.37
S -1.30 -2.59 4.16
H -1.49 -1.98 -1.45
H 0.56 -4.05 1.37
C -1.45 -1.61 2.64
H -1.34 -0.56 2.88

CN([C@@H]1CCS[C@@H]2CCC[C@@H](N)[C@H]2CC1)[C@H]1CCCNC1, C17H33N3S

Rotational constants (GHz): 0.507, 0.148, 0.139

54
CN([C@@H]1CCS[C@@H]2CCC[C@@H](N)[C@H]2CC1)[C@H]1CCCNC1
C 1.53 1.86 3.96
N -0.66 -1.00 -1.96
H -0.71 0.35 -5.73
H 1.03 1.89 -4.79
H -1.49 -0.14 2.55
H 1.32 0.02 1.96
H 2.28 -1.35 -3.67
N 1.56 0.60 -3.24
H 2.12 2.23 4.80
C 0.66 -0.16 2.80
H -1.05 0.93 4.59
C -0.33 0.21 -4.71
H 2.39 -0.13 4.07
C -0.08 -0.52 -0.70
H 0.48 -2.57 -2.82
C 1.06 0.81 -4.59
H -2.16 -2.27 -2.69
C -0.68 0.59 2.53
H -1.38 2.10 1.18
H -3.01 1.63 3.47
C 0.58 -1.66 0.13
H 1.72 0.35 -5.35
H -1.27 -1.94 1.26
H -1.29 -2.94 -1.31
C -0.98 1.56 3.70
H 2.10 2.10 3.06
N -2.24 2.28 3.62
H 1.53 -1.32 0.52
C -1.13 0.36 -0.01
H -0.04 3.09 4.84
H -1.00 0.72 -4.02
H 2.15 -0.94 -1.97
S 0.46 -1.95 2.92
H 0.83 -2.46 -0.57
C 1.40 0.34 4.04
C 1.66 -0.82 -2.93
C 0.29 -1.49 -2.96
H 0.31 1.69 0.94
H 2.48 1.03 -3.15
H -2.24 2.92 2.84
H -1.49 1.01 -0.81
C -0.29 -1.28 -4.37
H 0.34 -1.81 -5.09
H 0.13 3.30 3.12
H -1.99 -0.22 0.33
H -0.26 -3.36 1.20
C -0.68 1.26 1.16
C -0.24 -2.27 1.27
H 0.88 0.04 4.95
H -1.29 -1.71 -4.44
C 0.15 2.55 3.92
H 0.71 0.17 -0.99
C -1.69 -2.01 -1.75
H -2.47 -1.63 -1.09